Computed bond dissociation enthalpies of [C-]#[N+]CSC (gas phase, 298.15 K, ±1.7 kJ/mol):

bond  radicals formed                         bond dissociation enthalpy (kJ/mol)
C-S   [C-]#[N+][CH2] + C[S]                   275.4
C-S   [C-]#[N+]C[S] + [CH3] (methyl radical)  317.9
C-H   [C-]#[N+][CH]SC + [H] (hydrogen atom)   365.9
C-H   [C-]#[N+]CS[CH2] + [H] (hydrogen atom)  400.3